Calculated conformers (gas phase, atoms numbered as in the SMILES, hydrogens last, ±0.4 kJ/mol)

CC#CCN(C)/C=C\CC(C)=O:

conformer  shape                                                                   ΔE (kJ/mol)
1          C3-C4-N5-C6 -70°; C4-N5-C7-C8 12°; C7-C8-C9-C10 85°; C8-C9-C10-C11 73°  0.0
2          C3-C4-N5-C6 67°; C4-N5-C7-C8 155°; C7-C8-C9-C10 85°; C8-C9-C10-C11 65°  3.7
3          C3-C4-N5-C6 66°; C4-N5-C7-C8 158°; C7-C8-C9-C10 82°; C8-C9-C10-C11 68°  3.7
4          C3-C4-N5-C6 -63°; C4-N5-C7-C8 67°; C7-C8-C9-C10 39°; C8-C9-C10-C11 55°  3.8
5          C3-C4-N5-C6 72°; C4-N5-C7-C8 -40°; C7-C8-C9-C10 89°; C8-C9-C10-C11 44°  4.1

CP(C)CC(=O)OCC1CCC1:

conformer  shape                                                                                       ΔE (kJ/mol)
1          C1-P2-C4-C5 60°; P2-C4-C5-O6 -80°; C4-C5-O7-C8 -176°; C5-O7-C8-C9 179°; O7-C8-C9-C10 175°   0.0
2          C1-P2-C4-C5 56°; P2-C4-C5-O6 -82°; C4-C5-O7-C8 -178°; C5-O7-C8-C9 -83°; O7-C8-C9-C10 -170°  0.6
3          C1-P2-C4-C5 58°; P2-C4-C5-O6 -82°; C4-C5-O7-C8 -177°; C5-O7-C8-C9 175°; O7-C8-C9-C10 49°    1.5
4          C1-P2-C4-C5 -41°; P2-C4-C5-O6 -80°; C4-C5-O7-C8 -177°; C5-O7-C8-C9 -84°; O7-C8-C9-C10 -68°  2.2
5          C1-P2-C4-C5 85°; P2-C4-C5-O6 102°; C4-C5-O7-C8 175°; C5-O7-C8-C9 -81°; O7-C8-C9-C10 -166°   4.4

CC(=O)C/C=C(/O)C1CC1:

conformer  shape                                                                     ΔE (kJ/mol)
1          C1-C2-C4-C5 62°; C2-C4-C5-C6 107°; C5-C6-O7-H17 170°; C5-C6-C8-C9 -48°    0.0
2          C1-C2-C4-C5 75°; C2-C4-C5-C6 78°; C5-C6-O7-H17 -176°; C5-C6-C8-C9 133°    2.8
3          C1-C2-C4-C5 170°; C2-C4-C5-C6 -135°; C5-C6-O7-H17 -6°; C5-C6-C8-C9 -48°   2.8
4          C1-C2-C4-C5 74°; C2-C4-C5-C6 -107°; C5-C6-O7-H17 170°; C5-C6-C8-C9 -125°  2.8

CC(=O)C/C=C(\O)C1CC1:

conformer  shape                                                                                                   ΔE (kJ/mol)
1          C1-C2-C4-C5 97°; C2-C4-C5-C6 68°; C5-C6-O7-H17 -22°; C5-C6-C8-C9 -148°; hydrogen bond O7-H···O3 1.84 Å  0.0
2          C1-C2-C4-C5 97°; C2-C4-C5-C6 70°; C5-C6-O7-H17 -22°; C5-C6-C8-C9 -22°; hydrogen bond O7-H···O3 1.86 Å   7.1
3          C1-C2-C4-C5 95°; C2-C4-C5-C6 67°; C5-C6-O7-H17 -19°; C5-C6-C8-C9 91°; hydrogen bond O7-H···O3 1.86 Å    9.1

C=C/C=C\C=C\c1ccc(C)cc1:

conformer  shape                                                  ΔE (kJ/mol)
1          C1-C2-C3-C4 -179°; C3-C4-C5-C6 180°; C5-C6-C7-C8 176°  0.0
2          C1-C2-C3-C4 40°; C3-C4-C5-C6 -175°; C5-C6-C7-C8 3°     12.3
3          C1-C2-C3-C4 -41°; C3-C4-C5-C6 175°; C5-C6-C7-C8 -6°    12.5
4          C1-C2-C3-C4 -174°; C3-C4-C5-C6 39°; C5-C6-C7-C8 -165°  14.2

NC(=O)CSC(=O)CC(=O)O:

conformer  shape                                                                                                                 ΔE (kJ/mol)
1          H12-N1-C2-O3 5°; N1-C2-C4-S5 -17°; C2-C4-S5-C6 85°; C4-S5-C6-O7 9°; S5-C6-C8-C9 86°; hydrogen bond N1-H···O10 2.20 Å  0.0
2          H12-N1-C2-O3 7°; N1-C2-C4-S5 84°; C2-C4-S5-C6 -88°; C4-S5-C6-O7 5°; S5-C6-C8-C9 99°; hydrogen bond N1-H···O7 2.08 Å   2.3
3          H12-N1-C2-O3 6°; N1-C2-C4-S5 84°; C2-C4-S5-C6 -86°; C4-S5-C6-O7 0°; S5-C6-C8-C9 158°; hydrogen bond N1-H···O7 2.10 Å  3.0
4          H12-N1-C2-O3 6°; N1-C2-C4-S5 -5°; C2-C4-S5-C6 81°; C4-S5-C6-O7 5°; S5-C6-C8-C9 107°                                   9.4